## Enthalpies of homolysis of CC(=O)NCC(=O)Nc1cc2c(cc1C(O)c1cnsn1)CCC2, computed (gas phase, 298.15 K, ±0.03 eV)

bond,radicals formed,enthalpy of homolysis (eV)
C-C,methyl radical ([CH3]) + O=[C]NCC(=O)Nc1cc2c(cc1C(O)c1cnsn1)CCC2,3.844
C-N,acetyl radical (C[C]=O) + [NH]CC(=O)Nc1cc2c(cc1C(O)c1cnsn1)CCC2,4.223
C-N,CC([NH])=O + [CH2]C(=O)Nc1cc2c(cc1C(O)c1cnsn1)CCC2,4.076
C-C,[CH2]NC(C)=O + O=[C]Nc1cc2c(cc1C(O)c1cnsn1)CCC2,3.578
C-N,CC(=O)NC[C]=O + [NH]c1cc2c(cc1C(O)c1cnsn1)CCC2,3.645
C-N,CC(=O)NCC([NH])=O + OC(c1[c]cc2c(c1)CCC2)c1cnsn1,4.926
C-C,CC(=O)NCC(=O)Nc1[c]cc2c(c1)CCC2 + O[CH]c1cnsn1,3.763
C-O,CC(=O)NCC(=O)Nc1cc2c(cc1[CH]c1cnsn1)CCC2 + hydroxyl radical ([OH]),3.366
C-C,CC(=O)NCC(=O)Nc1cc2c(cc1[CH]O)CCC2 + [c]1cnsn1,3.950
C-H,[CH2]C(=O)NCC(=O)Nc1cc2c(cc1C(O)c1cnsn1)CCC2 + hydrogen atom ([H]),4.272
N-H,CC(=O)[N]CC(=O)Nc1cc2c(cc1C(O)c1cnsn1)CCC2 + hydrogen atom ([H]),4.679
C-H,CC(=O)N[CH]C(=O)Nc1cc2c(cc1C(O)c1cnsn1)CCC2 + hydrogen atom ([H]),3.675
N-H,CC(=O)NCC(=O)[N]c1cc2c(cc1C(O)c1cnsn1)CCC2 + hydrogen atom ([H]),4.133
C-H,CC(=O)NCC(=O)Nc1[c]c2c(cc1C(O)c1cnsn1)CCC2 + hydrogen atom ([H]),4.932
C-H,CC(=O)NCC(=O)Nc1cc2c([c]c1C(O)c1cnsn1)CCC2 + hydrogen atom ([H]),4.726
C-H,CC(=O)NCC(=O)Nc1cc2c(cc1[C](O)c1cnsn1)CCC2 + hydrogen atom ([H]),3.461
O-H,CC(=O)NCC(=O)Nc1cc2c(cc1C([O])c1cnsn1)CCC2 + hydrogen atom ([H]),4.657
C-H,CC(=O)NCC(=O)Nc1cc2c(cc1C(O)c1[c]nsn1)CCC2 + hydrogen atom ([H]),4.918
C-H,CC(=O)NCC(=O)Nc1cc2c(cc1C(O)c1cnsn1)[CH]CC2 + hydrogen atom ([H]),3.794
C-H,CC(=O)NCC(=O)Nc1cc2c(cc1C(O)c1cnsn1)C[CH]C2 + hydrogen atom ([H]),4.215
C-H,CC(=O)NCC(=O)Nc1cc2c(cc1C(O)c1cnsn1)CC[CH]2 + hydrogen atom ([H]),3.776